Computed positions (Å) and forces (kcal/mol/Å, ±0.2), distorted molecules. Atoms in the order of the SMILES, hydrogens last

CN(C)CO/C=C/[C@H]1CO1

Energy above the relaxed shape: 176.1 kcal/mol

atom x y z Fx Fy Fz
C1 -1.060 -2.789 -0.930 78.8 -45.8 129.2
N2 0.299 -2.215 -0.973 23.2 18.6 -45.9
C3 1.421 -2.993 -0.352 -135.3 40.2 77.6
C4 0.399 -0.774 -0.810 -276.2 -135.1 72.5
O5 0.073 -0.391 0.609 22.0 -148.4 -65.5
C6 0.114 0.858 0.788 -24.7 -140.1 118.9
C7 0.222 1.696 -0.036 65.1 337.2 -184.4
C8 0.266 3.375 0.625 -212.1 -234.4 -51.9
C9 -1.170 3.835 0.846 330.9 266.3 19.3
O10 -0.156 3.378 1.831 -26.6 6.4 107.4
H11 -1.262 -2.733 0.206 -13.4 -4.0 -26.7
H12 -1.068 -3.906 -1.049 0.0 29.5 -21.0
H13 -1.768 -2.198 -1.346 -44.2 31.4 -45.0
H14 2.271 -2.544 -0.654 69.2 28.7 -12.2
H15 1.326 -3.981 -0.659 2.1 -40.0 -9.7
H16 1.139 -2.873 0.802 35.4 -16.4 -44.4
H17 -0.431 -0.337 -1.426 18.1 -3.5 10.8
H18 1.202 -0.447 -1.058 226.8 88.6 -60.2
H19 -0.111 0.924 1.739 -19.4 47.0 113.3
H20 0.531 1.755 -1.082 -9.4 -15.7 11.3
H21 0.966 3.872 0.323 174.9 133.3 -76.1
H22 -1.156 5.061 1.091 -18.1 -77.1 -26.8
H23 -1.923 3.402 0.931 -267.0 -166.8 9.7

Cc1ccc([C@H]2O[C@H]2Cl)cc1

Energy above the relaxed shape: 212.8 kcal/mol

atom x y z Fx Fy Fz
C1 2.197 -2.365 0.550 86.4 20.8 3.9
C2 1.237 -1.240 0.168 -72.6 -260.2 170.8
C3 -0.035 -1.710 0.808 -43.9 281.9 -99.0
C4 -1.115 -0.586 0.768 71.7 -27.5 -24.2
C5 -0.581 0.779 0.251 -390.3 -146.7 122.4
C6 -1.617 1.714 -0.069 -95.8 58.0 103.7
O7 -1.136 3.027 -0.023 -43.0 6.0 -76.8
C8 -2.102 2.368 -1.315 75.4 -29.7 33.3
Cl9 -1.275 1.870 -2.828 -16.8 21.1 29.9
C10 0.500 0.807 -0.176 372.2 197.5 -180.5
C11 1.521 -0.064 -0.121 127.5 69.5 -69.7
H12 3.324 -1.802 1.066 -78.2 -46.3 -36.3
H13 2.441 -2.761 -0.445 16.6 -14.4 12.3
H14 1.822 -3.223 1.240 13.2 44.8 -28.4
H15 -0.528 -2.436 1.182 -36.9 -143.3 51.1
H16 -2.251 -0.788 0.881 50.2 12.0 6.4
H17 -2.578 1.630 0.910 54.5 -2.8 -71.4
H18 -3.098 2.744 -1.435 -0.2 9.7 2.6
H19 0.906 1.963 -0.702 -34.1 -75.1 34.4
H20 2.646 -0.014 -0.480 -55.9 24.6 15.6